Tautomeric equilibria (calculated, gas phase, 298.15 K, machine-learned potential, ±1.2 kJ/mol):

tautomer A	tautomer B	ΔH (A to B) (kJ/mol)	ΔG (A to B) (kJ/mol)
O=CCC1CC1	OC=CC1CC1	28.4	30.5
O=CCC1CO1	OC=CC1CO1	16.4	20.1
O=CCCCO	OC=CCCO	25.6	28.6
O=CCCF	OC=CCF	32.1	33.1